Conformers (calculated, isolated molecules, atoms numbered as in the SMILES, hydrogens last, machine-learned potential, ±0.004 eV):

O=C(Nc1cnnnc1)Nc1cncnn1:

{"conformer": "1", "shape": "O1-C2-N3-C4 0°; C2-N3-C4-C5 0°; O1-C2-N10-C11 180°; C2-N10-C11-C12 -180°; hydrogen bond N3-H···N16 1.87 Å", "energy_above_the_lowest_ev": 0.000}
{"conformer": "2", "shape": "O1-C2-N3-C4 -1°; C2-N3-C4-C5 1°; O1-C2-N10-C11 -1°; C2-N10-C11-C12 1°", "energy_above_the_lowest_ev": 0.172}
{"conformer": "3", "shape": "O1-C2-N3-C4 -2°; C2-N3-C4-C5 176°; O1-C2-N10-C11 3°; C2-N10-C11-C12 -14°", "energy_above_the_lowest_ev": 0.175}
{"conformer": "4", "shape": "O1-C2-N3-C4 -165°; C2-N3-C4-C5 26°; O1-C2-N10-C11 0°; C2-N10-C11-C12 16°", "energy_above_the_lowest_ev": 0.290}

C#C[C@@H](COC1CCCCC1)CO[C@H]1CCO[C@@H]1O:

{"conformer": "1", "shape": "C2-C3-C4-O5 -176°; C3-C4-O5-C6 -165°; C4-O5-C6-C7 -71°; C2-C3-C12-O13 -67°; C3-C12-O13-C14 173°; O5 on C6 equatorial", "energy_above_the_lowest_ev": 0.000}
{"conformer": "2", "shape": "C2-C3-C4-O5 -73°; C3-C4-O5-C6 -109°; C4-O5-C6-C7 59°; C2-C3-C12-O13 167°; C3-C12-O13-C14 149°; O5 on C6 equatorial", "energy_above_the_lowest_ev": 0.103}
{"conformer": "3", "shape": "C2-C3-C4-O5 69°; C3-C4-O5-C6 -178°; C4-O5-C6-C7 -157°; C2-C3-C12-O13 179°; C3-C12-O13-C14 116°; O5 on C6 equatorial", "energy_above_the_lowest_ev": 0.129}
{"conformer": "4", "shape": "C2-C3-C4-O5 64°; C3-C4-O5-C6 179°; C4-O5-C6-C7 -83°; C2-C3-C12-O13 173°; C3-C12-O13-C14 166°", "energy_above_the_lowest_ev": 0.146}
{"conformer": "5", "shape": "C2-C3-C4-O5 -178°; C3-C4-O5-C6 60°; C4-O5-C6-C7 179°; C2-C3-C12-O13 64°; C3-C12-O13-C14 73°; O5 on C6 equatorial", "energy_above_the_lowest_ev": 0.160}

C#C[C@@H](COC1CCCCC1)CO[C@H]1CCO[C@H]1O:

{"conformer": "1", "shape": "C2-C3-C4-O5 65°; C3-C4-O5-C6 109°; C4-O5-C6-C7 -160°; C2-C3-C12-O13 175°; C3-C12-O13-C14 171°; O5 on C6 equatorial; hydrogen bond O19-H···O13 2.04 Å", "energy_above_the_lowest_ev": 0.000}
{"conformer": "2", "shape": "C2-C3-C4-O5 66°; C3-C4-O5-C6 179°; C4-O5-C6-C7 -78°; C2-C3-C12-O13 177°; C3-C12-O13-C14 167°; O5 on C6 equatorial", "energy_above_the_lowest_ev": 0.060}
{"conformer": "3", "shape": "C2-C3-C4-O5 -65°; C3-C4-O5-C6 175°; C4-O5-C6-C7 -74°; C2-C3-C12-O13 64°; C3-C12-O13-C14 -170°; O5 on C6 axial; hydrogen bond O19-H···O13 2.02 Å", "energy_above_the_lowest_ev": 0.080}
{"conformer": "4", "shape": "C2-C3-C4-O5 -83°; C3-C4-O5-C6 67°; C4-O5-C6-C7 -177°; C2-C3-C12-O13 171°; C3-C12-O13-C14 174°; O5 on C6 equatorial; hydrogen bond O19-H···O13 2.08 Å", "energy_above_the_lowest_ev": 0.106}
{"conformer": "5", "shape": "C2-C3-C4-O5 -66°; C3-C4-O5-C6 -171°; C4-O5-C6-C7 -70°; C2-C3-C12-O13 180°; C3-C12-O13-C14 -96°; O5 on C6 equatorial", "energy_above_the_lowest_ev": 0.142}

O=C(Nc1ncccn1)Nc1nnc2ccccc2n1:

{"conformer": "1", "shape": "O1-C2-N3-C4 -180°; C2-N3-C4-N5 180°; O1-C2-N10-C11 0°; C2-N10-C11-N12 180°; hydrogen bond N10-H···N9 1.88 Å", "energy_above_the_lowest_ev": 0.000}
{"conformer": "2", "shape": "O1-C2-N3-C4 0°; C2-N3-C4-N5 -180°; O1-C2-N10-C11 180°; C2-N10-C11-N12 -180°; hydrogen bond N3-H···N20 1.90 Å", "energy_above_the_lowest_ev": 0.048}
{"conformer": "3", "shape": "O1-C2-N3-C4 178°; C2-N3-C4-N5 178°; O1-C2-N10-C11 1°; C2-N10-C11-N12 29°; hydrogen bond N10-H···N9 1.89 Å", "energy_above_the_lowest_ev": 0.101}
{"conformer": "4", "shape": "O1-C2-N3-C4 -180°; C2-N3-C4-N5 180°; O1-C2-N10-C11 0°; C2-N10-C11-N12 0°; hydrogen bond N10-H···N9 1.87 Å", "energy_above_the_lowest_ev": 0.105}
{"conformer": "5", "shape": "O1-C2-N3-C4 0°; C2-N3-C4-N5 -179°; O1-C2-N10-C11 180°; C2-N10-C11-N12 0°; hydrogen bond N3-H···N12 1.90 Å", "energy_above_the_lowest_ev": 0.120}

O=C(O)C[C@@H](F)C(F)F:

{"conformer": "1", "shape": "O1-C2-O3-H10 0°; O1-C2-C4-C5 25°; C2-C4-C5-F6 74°; C4-C5-C7-F8 68°", "energy_above_the_lowest_ev": 0.000}
{"conformer": "2", "shape": "O1-C2-O3-H10 -1°; O1-C2-C4-C5 -17°; C2-C4-C5-F6 -63°; C4-C5-C7-F8 167°", "energy_above_the_lowest_ev": 0.026}
{"conformer": "3", "shape": "O1-C2-O3-H10 1°; O1-C2-C4-C5 28°; C2-C4-C5-F6 70°; C4-C5-C7-F8 59°", "energy_above_the_lowest_ev": 0.033}
{"conformer": "4", "shape": "O1-C2-O3-H10 1°; O1-C2-C4-C5 -136°; C2-C4-C5-F6 62°; C4-C5-C7-F8 68°", "energy_above_the_lowest_ev": 0.041}
{"conformer": "5", "shape": "O1-C2-O3-H10 0°; O1-C2-C4-C5 -33°; C2-C4-C5-F6 157°; C4-C5-C7-F8 61°", "energy_above_the_lowest_ev": 0.050}

COC(=O)c1cccc(CO[C@@]23CCN[C@@H]2CC3)c1:

{"conformer": "1", "shape": "C1-O2-C3-O4 0°; O2-C3-C5-C6 1°; C8-C9-C10-O11 20°; C9-C10-O11-C12 -155°; C10-O11-C12-C13 -61°", "energy_above_the_lowest_ev": 0.000}
{"conformer": "2", "shape": "C1-O2-C3-O4 0°; O2-C3-C5-C6 -180°; C8-C9-C10-O11 150°; C9-C10-O11-C12 -95°; C10-O11-C12-C13 -75°", "energy_above_the_lowest_ev": 0.005}
{"conformer": "3", "shape": "C1-O2-C3-O4 0°; O2-C3-C5-C6 0°; C8-C9-C10-O11 -163°; C9-C10-O11-C12 100°; C10-O11-C12-C13 -60°", "energy_above_the_lowest_ev": 0.007}
{"conformer": "4", "shape": "C1-O2-C3-O4 0°; O2-C3-C5-C6 -1°; C8-C9-C10-O11 71°; C9-C10-O11-C12 -158°; C10-O11-C12-C13 -60°", "energy_above_the_lowest_ev": 0.018}
{"conformer": "5", "shape": "C1-O2-C3-O4 0°; O2-C3-C5-C6 0°; C8-C9-C10-O11 -79°; C9-C10-O11-C12 -171°; C10-O11-C12-C13 -65°", "energy_above_the_lowest_ev": 0.026}